Bond strengths (computed, gas phase, 298.15 K, some bonds left out, from a machine-learned potential, ±0.02 eV)

C#CCO[N+](=O)[O-]:

bond	radicals formed	bond dissociation enthalpy (eV)
C-H	[C]#CCO[N+](=O)[O-] + [H]	5.811
C-C	[C]#C + [CH2]O[N+](=O)[O-]	5.248
C-H	C#C[CH]O[N+](=O)[O-] + [H]	3.853
C-O	C#C[CH2] + [O][N+](=O)[O-]	2.927
N-O	C#CC[O] + O=[N+][O-]	1.766

C=C(C)CO[N+](=O)[O-]:

bond	radicals formed	bond dissociation enthalpy (eV)
C-H	[CH]=C(C)CO[N+](=O)[O-] + [H]	4.885
C-C	C=[C]CO[N+](=O)[O-] + [CH3]	4.404
C-C	C=[C]C + [CH2]O[N+](=O)[O-]	4.265
C-H	[CH2]C(=C)CO[N+](=O)[O-] + [H]	3.855
C-H	C=C(C)[CH]O[N+](=O)[O-] + [H]	3.755
C-O	[CH2]C(=C)C + [O][N+](=O)[O-]	3.003
N-O	C=C(C)C[O] + O=[N+][O-]	1.788

CC(=O)CCO[N+](=O)[O-]:

bond	radicals formed	bond dissociation enthalpy (eV)
C-H	[CH2]C(=O)CCO[N+](=O)[O-] + [H]	4.182
C-H	CC(=O)[CH]CO[N+](=O)[O-] + [H]	4.082
C-C	[CH3] + O=[C]CCO[N+](=O)[O-]	3.726
C-C	[CH2]C(C)=O + [CH2]O[N+](=O)[O-]	3.661
C-C	C[C]=O + [CH2]CO[N+](=O)[O-]	3.643
C-O	[CH2]CC(C)=O + [O][N+](=O)[O-]	3.586
N-O	CC(=O)CC[O] + O=[N+][O-]	1.802

CC(=O)NCO[N+](=O)[O-]:

bond	radicals formed	bond dissociation enthalpy (eV)
N-H	CC(=O)[N]CO[N+](=O)[O-] + [H]	4.796
C-N	CC([NH])=O + [CH2]O[N+](=O)[O-]	4.285
C-H	[CH2]C(=O)NCO[N+](=O)[O-] + [H]	4.269
C-N	C[C]=O + [NH]CO[N+](=O)[O-]	4.251
C-C	[CH3] + O=[C]NCO[N+](=O)[O-]	3.904
C-O	[CH2]NC(C)=O + [O][N+](=O)[O-]	3.443
N-O	CC(=O)NC[O] + O=[N+][O-]	1.801

CC(C)(C)CO[N+](=O)[O-]:

bond	radicals formed	bond dissociation enthalpy (eV)
C-H	[CH2]C(C)(C)CO[N+](=O)[O-] + [H]	4.453
C-H	CC(C)(C)[CH]O[N+](=O)[O-] + [H]	4.305
C-C	C[C](C)C + [CH2]O[N+](=O)[O-]	3.830
C-C	[CH3] + C[C](C)CO[N+](=O)[O-]	3.795
C-O	[CH2]C(C)(C)C + [O][N+](=O)[O-]	3.662
N-O	CC(C)(C)C[O] + O=[N+][O-]	1.776

CCCO[N+](=O)[O-]:

bond	radicals formed	bond dissociation enthalpy (eV)
C-H	[CH2]CCO[N+](=O)[O-] + [H]	4.423
C-H	C[CH]CO[N+](=O)[O-] + [H]	4.301
C-C	[CH3] + [CH2]CO[N+](=O)[O-]	3.938
C-C	[CH2]C + [CH2]O[N+](=O)[O-]	3.907
C-O	[CH2]CC + [O][N+](=O)[O-]	3.627
N-O	CCC[O] + O=[N+][O-]	1.808